## Conformers (calculated, gas phase, atoms numbered as in the SMILES, hydrogens last, from a machine-learned potential, ±0.4 kJ/mol)

### CC(C)(CCl)c1ccccc1O

conformer: shape | relative energy (kJ/mol)
- 1: C1-C2-C4-Cl5 179°; C1-C2-C6-C7 119°; C10-C11-O12-H25 2° | 0.0
- 2: C1-C2-C4-Cl5 -61°; C1-C2-C6-C7 -1°; C10-C11-O12-H25 0° | 1.8

### CC(C)(CF)/C(=C(/Cl)c1c(B(O)O)c[nH]c1C(N)=O)c1nnn[nH]1

- 1: C1-C2-C4-F5 177°; C1-C2-C6-C7 93°; C6-C7-C9-C10 89°; C9-C10-B11-O12 19°; C10-B11-O12-H33 180° | 0.0
- 2: C1-C2-C4-F5 175°; C1-C2-C6-C7 99°; C6-C7-C9-C10 99°; C9-C10-B11-O12 -2°; C10-B11-O12-H33 179° | 2.3
- 3: C1-C2-C4-F5 -54°; C1-C2-C6-C7 -145°; C6-C7-C9-C10 98°; C9-C10-B11-O12 -160°; C10-B11-O12-H33 -176° | 3.5
- 4: C1-C2-C4-F5 -64°; C1-C2-C6-C7 -158°; C6-C7-C9-C10 89°; C9-C10-B11-O12 -180°; C10-B11-O12-H33 -2° | 10.7
- 5: C1-C2-C4-F5 -56°; C1-C2-C6-C7 28°; C6-C7-C9-C10 79°; C9-C10-B11-O12 -175°; C10-B11-O12-H33 -178° | 22.5

### CC(C)(CF)/C(=C(\Cl)c1c(B(O)O)c[nH]c1C(N)=O)c1nnn[nH]1

- 1: C1-C2-C4-F5 -178°; C1-C2-C6-C7 -151°; C6-C7-C9-C10 95°; C9-C10-B11-O12 176°; C10-B11-O12-H33 179° | 0.0
- 2: C1-C2-C4-F5 60°; C1-C2-C6-C7 -178°; C6-C7-C9-C10 96°; C9-C10-B11-O12 -49°; C10-B11-O12-H33 -11°; hydrogen bond O12-H···N21 1.99 Å | 6.3
- 3: C1-C2-C4-F5 58°; C1-C2-C6-C7 58°; C6-C7-C9-C10 97°; C9-C10-B11-O12 -23°; C10-B11-O12-H33 174°; hydrogen bond N18-H···N21 2.23 Å; hydrogen bond N24-H···O12 2.09 Å | 6.8
- 4: C1-C2-C4-F5 -71°; C1-C2-C6-C7 174°; C6-C7-C9-C10 102°; C9-C10-B11-O12 167°; C10-B11-O12-H33 177°; hydrogen bond N24-H···O19 2.07 Å | 13.8
- 5: C1-C2-C4-F5 60°; C1-C2-C6-C7 58°; C6-C7-C9-C10 90°; C9-C10-B11-O12 37°; C10-B11-O12-H33 5° | 23.8

### CC(C)(CF)/C(=C(/N)n1cnnn1)n1cnnn1

- 1: C1-C2-C4-F5 -178°; C1-C2-C6-C7 -30°; C6-C7-N8-H27 133°; C6-C7-N9-C10 124°; C2-C6-N14-C15 73°; hydrogen bond N8-H···N18 2.27 Å | 0.0
- 2: C1-C2-C4-F5 180°; C1-C2-C6-C7 -151°; C6-C7-N8-H27 24°; C6-C7-N9-C10 -84°; C2-C6-N14-C15 -102° | 6.5
- 3: C1-C2-C4-F5 -60°; C1-C2-C6-C7 -27°; C6-C7-N8-H27 135°; C6-C7-N9-C10 124°; C2-C6-N14-C15 78° | 9.8
- 4: C1-C2-C4-F5 -58°; C1-C2-C6-C7 155°; C6-C7-N8-H27 -145°; C6-C7-N9-C10 -112°; C2-C6-N14-C15 95° | 12.3
- 5: C1-C2-C4-F5 -64°; C1-C2-C6-C7 159°; C6-C7-N8-H27 -157°; C6-C7-N9-C10 78°; C2-C6-N14-C15 95° | 20.0

### CC(C)(CF)/C(=C(\N)n1cnnn1)n1cnnn1

- 1: C1-C2-C4-F5 -176°; C1-C2-C6-C7 167°; C6-C7-N8-H27 34°; C6-C7-N9-C10 44°; C2-C6-N14-C15 -96° | 0.0
- 2: C1-C2-C4-F5 -174°; C1-C2-C6-C7 171°; C6-C7-N8-H27 177°; C6-C7-N9-C10 -46°; C2-C6-N14-C15 100° | 6.5
- 3: C1-C2-C4-F5 -173°; C1-C2-C6-C7 170°; C6-C7-N8-H27 168°; C6-C7-N9-C10 43°; C2-C6-N14-C15 83° | 11.7
- 4: C1-C2-C4-F5 -178°; C1-C2-C6-C7 -54°; C6-C7-N8-H27 174°; C6-C7-N9-C10 -35°; C2-C6-N14-C15 90° | 16.7
- 5: C1-C2-C4-F5 -54°; C1-C2-C6-C7 -59°; C6-C7-N8-H27 23°; C6-C7-N9-C10 -43°; C2-C6-N14-C15 99° | 19.9

### CC(C)(CF)[C@@]1(C(=O)N[C@@H]2CCCO2)[C@@H](Cl)O[C@@H]1S(C)(=O)=O

- 1: C1-C2-C4-F5 -72°; C1-C2-C6-C7 179°; C2-C6-C7-O8 98°; C6-C7-N9-C10 -170°; C7-N9-C10-C11 -160°; hydrogen bond N9-H···O21 2.06 Å | 0.0
- 2: C1-C2-C4-F5 -179°; C1-C2-C6-C7 -56°; C2-C6-C7-O8 -73°; C6-C7-N9-C10 -178°; C7-N9-C10-C11 -65° | 9.6
- 3: C1-C2-C4-F5 42°; C1-C2-C6-C7 -55°; C2-C6-C7-O8 93°; C6-C7-N9-C10 -176°; C7-N9-C10-C11 -153°; hydrogen bond N9-H···O21 1.97 Å | 14.4
- 4: C1-C2-C4-F5 49°; C1-C2-C6-C7 61°; C2-C6-C7-O8 -76°; C6-C7-N9-C10 -179°; C7-N9-C10-C11 -73° | 16.4
- 5: C1-C2-C4-F5 62°; C1-C2-C6-C7 64°; C2-C6-C7-O8 -77°; C6-C7-N9-C10 -169°; C7-N9-C10-C11 -149° | 22.0